**Computed proton affinities (isolated molecules, 298.15 K, machine-learned potential, ±0.4 kcal/mol)**

**NCCCc1cccs1**

ion formed	atom	proton affinity (kcal/mol)
[NH3+]CCCc1cccs1	N	227.3

**NCCCl**

ion formed	atom	proton affinity (kcal/mol)
[NH3+]CCCl	N	214.1

**ethanolamine (NCCO)**

ion formed	atom	proton affinity (kcal/mol)
[NH3+]CCO	N	219.9

**NCCS**

ion formed	atom	proton affinity (kcal/mol)
[NH3+]CCS	N	218.7